Conformers (computed, isolated molecules, atoms numbered as in the SMILES, hydrogens last, machine-learned potential, ±0.1 kcal/mol):

**CO[C@@H](C(C)(C)c1nnco1)S(=O)(=O)[C@@H](Br)P(C)C**

conformer: shape | ΔE (kcal/mol)
- 1: C1-O2-C3-C4 150°; O2-C3-C4-C5 -68°; C3-C4-C7-N8 39°; O2-C3-S12-O13 16°; C3-S12-C15-Br16 166° | 0.00
- 2: C1-O2-C3-C4 114°; O2-C3-C4-C5 64°; C3-C4-C7-N8 58°; O2-C3-S12-O13 -46°; C3-S12-C15-Br16 57° | 2.77
- 3: C1-O2-C3-C4 141°; O2-C3-C4-C5 49°; C3-C4-C7-N8 -23°; O2-C3-S12-O13 32°; C3-S12-C15-Br16 162° | 3.04
- 4: C1-O2-C3-C4 144°; O2-C3-C4-C5 63°; C3-C4-C7-N8 49°; O2-C3-S12-O13 -150°; C3-S12-C15-Br16 93° | 3.14
- 5: C1-O2-C3-C4 165°; O2-C3-C4-C5 -56°; C3-C4-C7-N8 50°; O2-C3-S12-O13 -19°; C3-S12-C15-Br16 62° | 3.79

**CO[C@@H](C(C)C)C(F)(F)OC(=O)Cc1cnnc(SC(=O)O)c1**

- 1: C1-O2-C3-C4 139°; O2-C3-C4-C5 -64°; O2-C3-C7-F8 -161°; C3-C7-O10-C11 80°; C7-O10-C11-O12 13°; hydrogen bond O22-H···N17 1.63 Å | 0.00
- 2: C1-O2-C3-C4 83°; O2-C3-C4-C5 29°; O2-C3-C7-F8 159°; C3-C7-O10-C11 47°; C7-O10-C11-O12 10°; hydrogen bond O22-H···N17 1.63 Å | 2.30
- 3: C1-O2-C3-C4 142°; O2-C3-C4-C5 66°; O2-C3-C7-F8 -166°; C3-C7-O10-C11 80°; C7-O10-C11-O12 13°; hydrogen bond O22-H···N17 1.63 Å | 3.85
- 4: C1-O2-C3-C4 97°; O2-C3-C4-C5 65°; O2-C3-C7-F8 65°; C3-C7-O10-C11 -65°; C7-O10-C11-O12 4° | 7.67